# Computed effects of one substituent (isolated molecules, 298.15 K, ±2 kJ/mol)

## Bond dissociation enthalpy

substituent      molecule              product                        bond dissociation enthalpy (kJ/mol)
ethynyl          C#CCOC(=N)CCC#N       C#CCOC(=N)[CH]CC#N + [H]       391.1
H                COC(=N)CCC#N          COC(=N)[CH]CC#N + [H]          391.2
tert-butyl       CC(C)(C)COC(=N)CCC#N  CC(C)(C)COC(=N)[CH]CC#N + [H]  391.2
dihydroxyboryl   N#CCCC(=N)OCB(O)O     N#CC[CH]C(=N)OCB(O)O + [H]     395.1
methoxycarbonyl  COC(=O)COC(=N)CCC#N   COC(=O)COC(=N)[CH]CC#N + [H]   401.4
2-hydroxyethyl   N#CCCC(=N)OCCCO       N#CC[CH]C(=N)OCCCO + [H]       403.9
acetamido        CC(=O)NCOC(=N)CCC#N   CC(=O)NCOC(=N)[CH]CC#N + [H]   404.9
carboxy          N#CCCC(=N)OCC(=O)O    N#CC[CH]C(=N)OCC(=O)O + [H]    419.8

substituent      molecule             product                       bond dissociation enthalpy (kJ/mol)
ethynyl          C#CC1CCNC(=O)C1      C#CC1C[CH]NC(=O)C1 + [H]      380.4
carboxy          O=C1CC(C(=O)O)CCN1   O=C1CC(C(=O)O)C[CH]N1 + [H]   380.6
mercapto         O=C1CC(S)CCN1        O=C1CC(S)C[CH]N1 + [H]        380.6
amino            NC1CCNC(=O)C1        NC1C[CH]NC(=O)C1 + [H]        380.9
carbamoyl        NC(=O)C1CCNC(=O)C1   NC(=O)C1C[CH]NC(=O)C1 + [H]   380.9
methoxycarbonyl  COC(=O)C1CCNC(=O)C1  COC(=O)C1C[CH]NC(=O)C1 + [H]  380.9
acetyl           CC(=O)C1CCNC(=O)C1   CC(=O)C1C[CH]NC(=O)C1 + [H]   381.3
acetoxy          CC(=O)OC1CCNC(=O)C1  CC(=O)OC1C[CH]NC(=O)C1 + [H]  382.0

## Proton affinity

substituent                molecule                         product                               proton affinity (kJ/mol)
fluoro                     C#CCC(F)CN                       C#CCC(F)C[NH3+]                       919.1
4-nitrophenyl              C#CCC(CN)c1ccc([N+](=O)[O-])cc1  C#CCC(C[NH3+])c1ccc([N+](=O)[O-])cc1  923.1
4-(trifluoromethyl)phenyl  C#CCC(CN)c1ccc(C(F)(F)F)cc1      C#CCC(C[NH3+])c1ccc(C(F)(F)F)cc1      934.0
H                          C#CCCCN                          C#CCCC[NH3+]                          937.3
4-fluorophenyl             C#CCC(CN)c1ccc(F)cc1             C#CCC(C[NH3+])c1ccc(F)cc1             943.9
amino                      C#CCC(N)CN                       C#CCC(N)C[NH3+]                       958.4